Calculated bonds broken and formed (isolated molecules, 298.15 K, bond dissociation enthalpies in kJ/mol, machine-learned potential, ±2 kJ/mol):

C#CC(C=C)OC=CCN + [H][H] -> N + C#CC(C=C)OC=CC
Broken: N-C in C#CC(C=C)OC=CCN 292, H-H in [H][H] 435
Formed: N-H in N 449, C-H in C#CC(C=C)OC=CC 359
ΔH = 727 - 808 = -81 kJ/mol